Bond dissociation enthalpy by substituent, calculated (isolated molecules, 298.15 K, machine-learned potential, ±0.5 kcal/mol)

substituent: molecule, product, bond dissociation enthalpy (kcal/mol)
carbamoyl: C=CCC(C)CC(N)=O, [CH2]C(CC=C)CC(N)=O + [H], 101.5
methyl: C=CCC(C)CC, [CH2]C(CC)CC=C + [H], 101.6
ethyl: C=CCC(C)CCC, [CH2]C(CC=C)CCC + [H], 101.6
vinyl: C=CCC(C)CC=C, [CH2]C(CC=C)CC=C + [H], 101.6
hydroxy: C=CCC(C)CO, [CH2]C(CO)CC=C + [H], 101.7
hydroxymethyl: C=CCC(C)CCO, [CH2]C(CC=C)CCO + [H], 101.7
cyclopropyl: C=CCC(C)CC1CC1, [CH2]C(CC=C)CC1CC1 + [H], 101.7
acetamido: C=CCC(C)CNC(C)=O, [CH2]C(CC=C)CNC(C)=O + [H], 101.7
methoxy: C=CCC(C)COC, [CH2]C(CC=C)COC + [H], 101.8
H: C=CCC(C)C, [CH2]C(C)CC=C + [H], 101.8
methylthio: C=CCC(C)CSC, [CH2]C(CC=C)CSC + [H], 101.8
isopropyl: C=CCC(C)CC(C)C, [CH2]C(CC=C)CC(C)C + [H], 101.8
trifluoromethyl: C=CCC(C)CC(F)(F)F, [CH2]C(CC=C)CC(F)(F)F + [H], 101.9
methoxycarbonyl: C=CCC(C)CC(=O)OC, [CH2]C(CC=C)CC(=O)OC + [H], 102.0
dimethylamino: C=CCC(C)CN(C)C, [CH2]C(CC=C)CN(C)C + [H], 102.0
mercapto: C=CCC(C)CS, [CH2]C(CS)CC=C + [H], 102.0
carboxy: C=CCC(C)CC(=O)O, [CH2]C(CC=C)CC(=O)O + [H], 102.0
acetoxy: C=CCC(C)COC(C)=O, [CH2]C(CC=C)COC(C)=O + [H], 102.3
nitro: C=CCC(C)C[N+](=O)[O-], [CH2]C(CC=C)C[N+](=O)[O-] + [H], 102.3
methylsulfonyl: C=CCC(C)CS(C)(=O)=O, [CH2]C(CC=C)CS(C)(=O)=O + [H], 102.4

vinyl: C=CCC(N)CS(C)(=O)=O, [CH2]C=C + CS(=O)(=O)C[CH]N, 65.3
phenyl: CS(=O)(=O)CC(N)Cc1ccccc1, CS(=O)(=O)C[CH]N + [CH2]c1ccccc1, 68.2
dimethylamino: CN(C)CC(N)CS(C)(=O)=O, [CH2]N(C)C + CS(=O)(=O)C[CH]N, 70.6
methylthio: CSCC(N)CS(C)(=O)=O, [CH2]SC + CS(=O)(=O)C[CH]N, 72.2
cyano: CS(=O)(=O)CC(N)CC#N, CS(=O)(=O)C[CH]N + [CH2]C#N, 72.6
amino: CS(=O)(=O)CC(N)CN, CS(=O)(=O)C[CH]N + [CH2]N, 73.9
acetyl: CC(=O)CC(N)CS(C)(=O)=O, [CH2]C(C)=O + CS(=O)(=O)C[CH]N, 75.4
methoxy: COCC(N)CS(C)(=O)=O, [CH2]OC + CS(=O)(=O)C[CH]N, 76.7
methoxycarbonyl: COC(=O)CC(N)CS(C)(=O)=O, [CH2]C(=O)OC + CS(=O)(=O)C[CH]N, 76.7
carboxy: CS(=O)(=O)CC(N)CC(=O)O, CS(=O)(=O)C[CH]N + [CH2]C(=O)O, 77.2
tert-butyl: CC(C)(C)CC(N)CS(C)(=O)=O, [CH2]C(C)(C)C + CS(=O)(=O)C[CH]N, 77.6
hydroxy: CS(=O)(=O)CC(N)CO, CS(=O)(=O)C[CH]N + [CH2]O, 77.8
chloro: CS(=O)(=O)CC(N)CCl, CS(=O)(=O)C[CH]N + [CH2]Cl, 78.2
ethyl: CCCC(N)CS(C)(=O)=O, [CH2]CC + CS(=O)(=O)C[CH]N, 78.7
isopropyl: CC(C)CC(N)CS(C)(=O)=O, [CH2]C(C)C + CS(=O)(=O)C[CH]N, 78.7
acetoxy: CC(=O)OCC(N)CS(C)(=O)=O, [CH2]OC(C)=O + CS(=O)(=O)C[CH]N, 79.4
aminomethyl: CS(=O)(=O)CC(N)CCN, CS(=O)(=O)C[CH]N + [CH2]CN, 79.8
H: CC(N)CS(C)(=O)=O, [CH3] + CS(=O)(=O)C[CH]N, 79.9
benzyl: CS(=O)(=O)CC(N)CCc1ccccc1, CS(=O)(=O)C[CH]N + [CH2]Cc1ccccc1, 80.6
fluoro: CS(=O)(=O)CC(N)CF, CS(=O)(=O)C[CH]N + [CH2]F, 80.8

ethynyl: C#CCC(=O)NCC=C, C#C[CH2] + C=CCN[C]=O, 77.2
azido: C=CCNC(=O)CN=[N+]=[N-], C=CCN[C]=O + [CH2]N=[N+]=[N-], 79.1
cyano: C=CCNC(=O)CC#N, C=CCN[C]=O + [CH2]C#N, 80.3
methylthio: C=CCNC(=O)CSC, C=CCN[C]=O + [CH2]SC, 81.4
amino: C=CCNC(=O)CN, C=CCN[C]=O + [CH2]N, 82.4
acetamido: C=CCNC(=O)CNC(C)=O, C=CCN[C]=O + [CH2]NC(C)=O, 83.3
carboxy: C=CCNC(=O)CC(=O)O, C=CCN[C]=O + [CH2]C(=O)O, 84.2
methoxy: C=CCNC(=O)COC, C=CCN[C]=O + [CH2]OC, 85.3
hydroxy: C=CCNC(=O)CO, C=CCN[C]=O + [CH2]O, 85.9
bromo: C=CCNC(=O)CBr, C=CCN[C]=O + [CH2]Br, 86.7
phenoxy: C=CCNC(=O)COc1ccccc1, C=CCN[C]=O + [CH2]Oc1ccccc1, 87.0
ethyl: C=CCNC(=O)CCC, C=CCN[C]=O + [CH2]CC, 87.9
methylsulfonyloxy: C=CCNC(=O)COS(C)(=O)=O, C=CCN[C]=O + [CH2]OS(C)(=O)=O, 88.0
tert-butyl: C=CCNC(=O)CC(C)(C)C, C=CCN[C]=O + [CH2]C(C)(C)C, 88.0
H: C=CCNC(C)=O, C=CCN[C]=O + [CH3], 88.2
trifluoromethyl: C=CCNC(=O)CC(F)(F)F, C=CCN[C]=O + [CH2]C(F)(F)F, 88.3
isopropyl: C=CCNC(=O)CC(C)C, C=CCN[C]=O + [CH2]C(C)C, 88.4
benzyl: C=CCNC(=O)CCc1ccccc1, C=CCN[C]=O + [CH2]Cc1ccccc1, 90.5
hydroxymethyl: C=CCNC(=O)CCO, C=CCN[C]=O + [CH2]CO, 90.8
sulfooxy: C=CCNC(=O)COS(=O)(=O)O, C=CCN[C]=O + [CH2]OS(=O)(=O)O, 93.0